Computed positions (Å) and forces (eV/Å, ±0.009), distorted molecules. Atoms in the order of the SMILES, hydrogens last

C=C(C)C[C@@H](C=O)[S@](C)=O:

Energy above the relaxed shape: 1.37 eV

22
positions, forces
C -0.73 2.14 -0.49 -0.32 -0.73 -2.54
C -0.20 1.66 0.64 -0.51 0.49 -0.45
C -0.03 2.55 1.76 0.24 2.32 0.41
C 0.25 0.28 0.92 -1.77 -0.87 -2.22
C 0.12 -0.64 -0.33 -1.99 -0.22 -0.32
C 1.12 -0.26 -1.47 -1.42 0.13 6.21
O 0.92 -0.51 -2.57 -0.63 -1.16 -5.86
S 0.48 -2.36 0.30 3.42 1.08 -5.87
C -0.32 -3.17 -1.14 4.24 -2.22 -0.40
O -0.31 -2.57 1.43 -3.56 -0.93 4.78
H -1.07 3.21 -0.67 0.56 -1.60 0.58
H -0.80 1.42 -1.37 -0.18 1.42 1.18
H -0.47 3.54 1.54 0.62 -0.37 0.07
H -0.53 2.25 2.65 -0.50 -0.78 1.03
H 1.03 2.62 2.00 0.11 0.31 0.19
H -0.39 -0.10 1.73 0.45 -0.21 -0.08
H 1.27 0.26 1.17 1.32 0.09 0.84
H -0.99 -0.68 -0.79 2.40 0.20 1.08
H 1.97 0.24 -1.08 1.58 0.82 0.28
H -0.14 -4.29 -0.99 -0.04 1.46 -0.18
H 0.14 -2.87 -2.12 -0.57 -0.10 1.21
H -1.31 -3.04 -1.07 -3.45 0.87 0.05

CC(O)(O)[N+](=O)[O-]:

Energy above the relaxed shape: 0.10 eV

12
positions, forces
C -0.53 0.73 -1.10 -0.13 1.00 0.23
C 0.10 -0.23 -0.17 0.69 -0.90 1.50
O 1.42 -0.45 -0.49 -0.22 1.19 -0.84
O -0.62 -1.37 -0.04 -0.49 -0.97 0.46
N 0.15 0.37 1.31 -0.51 1.56 -0.30
O 0.10 1.60 1.43 0.20 -1.09 -0.06
O 0.21 -0.43 2.23 0.17 -0.21 -0.02
H -1.53 0.99 -0.73 0.30 -0.12 -0.23
H -0.58 0.25 -2.06 -0.12 -0.16 -0.37
H 0.09 1.63 -1.15 -0.22 -0.20 -0.06
H 1.75 -1.20 -0.04 0.23 -0.89 0.58
H -0.48 -1.80 0.85 0.10 0.80 -0.90